# Reaction enthalpies from bond strengths (calculated, isolated molecules, 298.15 K, bond dissociation enthalpies in kJ/mol, ±2 kJ/mol)

CC(C)(C)CNc1ccccc1 + S -> CS + CC(C)CNc1ccccc1
Broken: C-C in CC(C)(C)CNc1ccccc1 364.0, S-H in S 380.5
Formed: C-S in CS 311.1, C-H in CC(C)CNc1ccccc1 405.9
ΔH = 744.5 - 717.0 = 27.5 kJ/mol

CC(C)(C)c1cccc(NCC(=O)O)c1 + ClCl -> CC(C)(C)c1cccc(Cl)c1 + O=C(O)CNCl
Broken: C-N in CC(C)(C)c1cccc(NCC(=O)O)c1 420.9, Cl-Cl in ClCl 242.0
Formed: C-Cl in CC(C)(C)c1cccc(Cl)c1 405.9, N-Cl in O=C(O)CNCl 246.3
ΔH = 662.9 - 652.2 = 10.7 kJ/mol

CC(C)(C)c1cccc(NCCO)c1 + ClCl -> Cl + CC(C)(C)c1ccc(Cl)c(NCCO)c1
Broken: H-C in CC(C)(C)c1cccc(NCCO)c1 472.1, Cl-Cl in ClCl 242.0
Formed: H-Cl in Cl 431.1, C-Cl in CC(C)(C)c1ccc(Cl)c(NCCO)c1 412.9
ΔH = 714.1 - 844.0 = -129.9 kJ/mol

CC(C)(C)c1cccc(NCCl)c1 + F -> CC(C)(C)c1cccc(F)c1 + NCCl
Broken: C-N in CC(C)(C)c1cccc(NCCl)c1 430.5, F-H in F 570.3
Formed: C-F in CC(C)(C)c1cccc(F)c1 529.7, N-H in NCCl 434.5
ΔH = 1000.8 - 964.2 = 36.6 kJ/mol

CC(C)(C)c1cccc(NCS)c1 + S -> CC(C)(C)c1cccc(S)c1 + NCS
Broken: C-N in CC(C)(C)c1cccc(NCS)c1 421.8, S-H in S 380.5
Formed: C-S in CC(C)(C)c1cccc(S)c1 366.4, N-H in NCS 421.2
ΔH = 802.3 - 787.6 = 14.7 kJ/mol